Proton affinities of CC(=O)Oc1ccc([N+](=O)[O-])nc1, calculated (isolated molecules, 298.15 K, ±0.6 kcal/mol):

ion formed: atom; proton affinity (kcal/mol)
- CC(=O)Oc1ccc([N+](=O)[O-])[nH+]c1: N; 210.6
- CC(=[OH+])Oc1ccc([N+](=O)[O-])nc1: O; 184.2